**Calculated geometry (isolated molecules, Å, at the energy minimum)**

c1noc(CO[C@H]2C[C@H]3CCC[C@H]4CCC[C@]43C2)n1, C15H22N2O2

41
C15H22N2O2
C 2.2375 1.6978 1.3336
C -2.3159 -3.4522 -2.1238
C 0.0407 -1.2208 -3.5554
H -2.4142 2.2029 1.1498
H -2.6693 -4.3674 -1.6821
C -0.6485 1.4816 0.0847
N -1.0276 -3.2643 -2.5607
H -2.1901 -0.7316 1.6283
H 2.3123 0.5951 3.1729
H 3.0284 0.3048 -1.2638
C 0.2278 0.3211 0.5996
C 1.7405 0.5276 0.5095
H -0.2121 2.2195 2.6384
H 0.8694 -1.9024 -3.7616
H -2.7522 0.8822 0.0566
H 1.8300 2.6372 0.9515
H 2.1167 2.3221 3.4067
H -0.7263 1.4788 -1.0013
C 1.0519 -0.6283 -1.4874
C -1.0766 -2.0445 -2.9988
C 1.9896 0.4864 -0.9918
H 0.0248 1.0919 3.9523
C 0.0480 -0.8825 -0.3307
H -0.2295 2.4444 0.3754
H -0.2834 -0.7522 -4.4822
H -0.9733 -0.9857 -0.6955
C -1.7817 0.2410 1.9051
H 0.3146 -1.8071 0.1877
C 0.2903 1.2865 2.9109
C -0.2603 0.1507 2.0366
H 2.1917 -0.3766 0.9435
O 0.4334 -0.1795 -2.6976
H 1.6774 1.4233 -1.4565
C -2.0195 1.2632 0.7665
H 3.3249 1.7767 1.2735
H 1.6092 -1.5419 -1.7139
C 1.8016 1.4823 2.7855
H -2.2582 0.5382 2.8398
N -3.1083 -2.4314 -2.2766
O -2.2790 -1.4764 -2.8756
H 0.0655 -0.8103 2.4466

Rotational constants (GHz): 0.729, 0.260, 0.220

c1noc(CO[C@H]2C[C@H]3CCC[C@@H]4CCC[C@]43C2)n1, C15H22N2O2

41
C15H22N2O2
H 1.2595 -0.1851 2.4128
H -0.4802 -1.8571 -1.8145
H 0.6271 -2.5046 0.8927
H 1.9710 -0.4629 0.8209
H -1.9171 -0.9867 0.2951
C 1.7459 -0.4913 -3.2318
H -2.6603 1.1496 0.4517
H -2.8841 0.3893 3.3769
H 1.1097 -2.4881 -3.2316
N 0.8407 0.0086 -4.0146
N 2.3609 1.5951 -3.4903
H 2.8129 -2.2637 -2.7592
H 2.0609 2.0216 2.1427
H 0.8167 0.5633 -1.1071
H -0.5317 1.1073 2.5639
C -1.7435 -1.1541 2.3507
H -2.2885 -2.0788 2.5442
C 0.1718 2.3839 1.0832
C 1.2445 0.1347 1.3689
C -0.2683 -2.2538 0.3231
C -0.0332 -0.0032 -0.7295
H 0.0069 2.6748 0.0442
C -2.7395 0.0447 2.3519
H -2.7197 2.1712 1.8743
C 0.1530 -1.5368 -0.9818
C 1.2717 1.3061 -4.1410
H -1.0021 -1.0494 3.1459
H 0.0960 3.2796 1.6981
C -2.2897 1.2522 1.4747
C -0.7756 1.2735 1.5047
H -3.7104 -0.3092 2.0017
C 1.5458 1.6636 1.2528
H -0.8190 -3.1711 0.1206
H 2.2000 1.8632 0.4055
C -0.1802 0.0597 0.7971
H -0.9319 0.3512 -1.2392
C -1.0806 -1.1571 0.9893
H 0.7627 2.0503 -4.7283
O 1.5010 -1.9019 -1.2840
O 2.6932 0.3814 -2.8781
C 1.8038 -1.8704 -2.6566

Rotational constants (GHz): 0.688, 0.265, 0.231

c1noc(CO[C@H]2C[C@H]3CCC[C@@H]4CCC[C@@]43C2)n1, C15H22N2O2

41
C15H22N2O2
H 3.0179 2.1215 -1.7473
H 0.5708 -4.0911 -0.4662
H -3.2659 0.4533 1.4142
C 1.7532 0.3949 -0.2986
H 1.8818 2.0643 -3.1153
H 0.9188 -3.0213 1.6330
H 0.5227 5.6683 0.2680
O -0.0705 3.2945 -1.7187
H 2.7908 0.6788 -0.0984
H -2.5919 -1.8327 0.7429
H -2.0867 1.1463 0.3241
O 1.4625 0.7554 -1.6551
C 0.1825 -1.3036 0.5051
C -0.9533 -1.2565 -0.5392
N 1.6745 4.0590 -0.6089
C 1.5518 -1.1149 -0.1598
H -1.0248 -4.3883 0.1850
H -0.7618 -0.4790 -1.2821
H 2.3234 -1.5155 0.5027
H -1.9040 -2.9658 -1.4987
H 1.2707 1.7516 1.3727
H 0.8211 -0.3935 2.3298
H -1.5235 -0.6161 2.7536
N -0.5230 4.4073 -1.0001
C 1.9687 2.0087 -2.0315
C 0.0196 -2.6991 1.1062
C 0.7816 1.0301 0.7192
C -2.3074 -0.9815 0.1153
C -0.3270 -3.6001 -0.0918
H -1.1885 1.0997 2.6437
C -0.9105 -2.6560 -1.1738
H -3.0678 -0.9067 -0.6649
H -0.2746 -2.6560 -2.0586
C 0.5469 4.8086 -0.3784
C -1.2302 0.1770 2.0601
H -0.7960 -2.6986 1.8311
C 0.1542 -0.1351 1.4996
C 1.2250 3.1572 -1.4247
C -2.2868 0.2830 0.9643
H 1.6524 -1.6070 -1.1266
H 0.0035 1.5589 0.1685

Rotational constants (GHz): 0.741, 0.259, 0.234

c1noc(CO[C@H]2C[C@@H]3CCC[C@H]4CCC[C@]43C2)n1, C15H22N2O2

41
C15H22N2O2
C -0.1864 1.4307 0.8768
H 2.3847 -2.7268 -1.1509
H 3.0997 1.1665 -0.1340
N -4.0702 -0.5385 -3.2288
H -0.9495 -1.1314 -0.9069
H 3.2666 -1.0880 0.5026
O -3.9444 0.5284 -2.3326
C 1.5655 -0.7924 -1.6292
H -1.3302 0.3095 -1.8391
C -3.6959 0.9045 0.0577
H 2.6219 2.2030 2.6229
H 0.8004 1.2085 -1.6299
C 0.6946 0.3036 -1.0231
H -0.2556 1.5726 1.9553
H 2.4244 -2.3919 1.3153
C -0.8024 -0.0524 -0.9570
H 3.8885 1.1392 2.0582
H 0.7619 -2.4797 -0.5411
C 1.0687 0.6839 0.4194
C -4.0771 -1.5784 -2.4468
H -4.1674 -2.5730 -2.8472
H 2.5573 -0.3870 -1.8486
C 2.8153 1.3180 2.0188
C -3.8805 -0.0093 -1.1121
H -3.8603 0.3066 0.9575
C 1.7259 -1.9867 -0.6944
H 0.4297 -1.0436 1.6034
H 1.2622 0.4401 3.2675
H -4.4349 1.7019 0.0112
H 2.1541 2.5698 0.3262
H -0.2117 2.4167 0.4058
C -1.3536 0.6285 0.3154
C 1.3561 -0.5282 1.3309
H 2.6535 -0.6083 3.0842
H 1.1407 -1.1065 -2.5852
C 2.3415 1.5226 0.5650
N -3.9608 -1.3038 -1.1063
O -2.4375 1.5274 0.0767
C 2.2793 -1.5375 0.6511
C 2.0196 0.1063 2.5585
H -1.6937 -0.1251 1.0329

Rotational constants (GHz): 0.796, 0.224, 0.199

C#C[C@H](O)C(=O)CO, C5H6O3

14
C5H6O3
H 0.2063 -0.8741 -2.3242
C 1.0591 -1.2628 0.4978
O -1.1520 2.4756 0.3660
H 0.0852 1.1497 1.3492
C -0.7739 1.1655 0.6729
H -0.9326 -1.5943 -0.0356
H 2.7647 -1.5045 1.9697
C -0.0508 -1.0902 -0.4476
O 0.2404 -1.6191 -1.7086
C 1.9617 -1.3849 1.2853
C -0.4030 0.3938 -0.5642
O -0.3913 0.9240 -1.6527
H -1.0241 2.5843 -0.5839
H -1.5898 0.6370 1.1760

Rotational constants (GHz): 3.078, 1.511, 1.094

C[Si](C)(C)[C@H]1CCCC[C@H](/C=C/[C@H]2CC[C@@H]3NCN[C@@H]23)C1, C18H34N2Si

55
C18H34N2Si
N 2.2385 -2.2750 4.2999
H -3.3905 1.1927 -4.2313
H 3.3882 0.9184 -1.3056
H -1.8185 -0.6021 4.2254
C 0.9366 -1.6422 4.1293
H -1.0136 1.2536 0.6995
H 1.2500 2.4830 -4.6455
H -1.2567 0.0820 -4.1709
C -0.8551 -0.1224 4.3960
H 1.6867 -1.5036 -3.1981
H 1.2729 -0.6212 -4.6692
H 2.8066 -0.3238 1.9617
C -2.8660 1.1916 -3.2724
C 1.2280 -0.4341 3.2696
H 2.0873 1.8273 -0.5352
C -3.1114 0.3425 -0.8727
H 1.3752 3.3604 -3.1208
H -3.9190 0.0278 -0.2092
H -1.0542 0.8061 4.9280
H 2.7993 -1.6782 4.9008
H -1.1222 -1.2402 -2.3317
H -2.9613 1.4076 -0.6711
H 1.7585 0.2864 3.9121
H 0.1047 -0.9417 -1.1286
N 2.1054 -0.9906 2.2504
C 2.3141 0.9265 -1.1100
H -0.1029 1.2303 2.8247
H 2.0776 0.0657 -0.4818
H -3.3827 -0.8312 -2.6787
H 0.3307 -2.3370 3.5368
H -2.1284 -1.4547 -0.2150
C 0.0764 -1.0597 5.2250
C -0.4883 0.8098 -2.3069
C 1.7237 2.4796 -3.6631
H 2.4603 -3.0717 2.3845
C 1.8464 -0.5713 -3.7420
C -0.7941 -0.5149 -1.5822
H -0.4829 -1.7980 5.7950
C -1.2301 0.1880 0.7558
C -0.1623 0.1573 3.0099
H -1.0297 1.8165 -4.1510
H -1.0791 -1.5396 1.9172
C -1.8465 -0.4272 -0.4649
C -1.3779 0.9739 -3.5469
C -3.5450 0.1937 -2.3328
H -0.6826 1.6498 -1.6254
C -0.8725 -0.4740 1.8559
H 2.9033 -0.5191 -4.0089
H 0.6887 -0.4840 5.9221
Si 1.3480 0.9105 -2.7135
H 3.8383 -2.0993 2.9184
C 2.7519 -2.1709 2.9221
H 2.7989 2.5890 -3.8151
H -3.0016 2.1917 -2.8480
H -4.6214 0.3660 -2.3915

Rotational constants (GHz): 0.417, 0.150, 0.121